Calculated conformers (gas phase, atoms numbered as in the SMILES, hydrogens last, ±0.4 kJ/mol)

**CS(=O)(=O)[C@@H]1CC[C@@H](C=O)C1**

conformer	shape	relative energy (kJ/mol)
1	C1-S2-C5-C6 -71°; C7-C8-C9-O10 104°	0.00
2	C1-S2-C5-C6 -178°; C7-C8-C9-O10 115°	3.17
3	C1-S2-C5-C6 -62°; C7-C8-C9-O10 3°	5.00
4	C1-S2-C5-C6 56°; C7-C8-C9-O10 107°	8.38

**CS(=O)(=O)[C@@H]1CC[C@H](C=O)C1**

conformer	shape	relative energy (kJ/mol)
1	C1-S2-C5-C6 165°; C7-C8-C9-O10 -151°	0.00
2	C1-S2-C5-C6 -57°; C7-C8-C9-O10 18°	1.35
3	C1-S2-C5-C6 59°; C7-C8-C9-O10 -112°	1.62
4	C1-S2-C5-C6 -70°; C7-C8-C9-O10 118°	2.94
5	C1-S2-C5-C6 -173°; C7-C8-C9-O10 20°	4.63

**C[C@@H](CC1CC1)CS(C)(=O)=O**

conformer	shape	relative energy (kJ/mol)
1	C1-C2-C3-C4 62°; C2-C3-C4-C5 160°; C1-C2-C7-S8 161°; C2-C7-S8-C9 -174°	0.00
2	C1-C2-C3-C4 -63°; C2-C3-C4-C5 -78°; C1-C2-C7-S8 166°; C2-C7-S8-C9 -167°	2.00
3	C1-C2-C3-C4 -170°; C2-C3-C4-C5 148°; C1-C2-C7-S8 84°; C2-C7-S8-C9 71°	2.56
4	C1-C2-C3-C4 -59°; C2-C3-C4-C5 -76°; C1-C2-C7-S8 79°; C2-C7-S8-C9 174°	2.96
5	C1-C2-C3-C4 -174°; C2-C3-C4-C5 76°; C1-C2-C7-S8 68°; C2-C7-S8-C9 168°	3.03

**C[C@H]1C=C[C@@H](C(=O)O)C=C1**

conformer	shape	relative energy (kJ/mol)
1	C4-C5-C6-O7 4°; C5-C6-O8-H18 -180°	0.00
2	C4-C5-C6-O7 -118°; C5-C6-O8-H18 0°	11.64
3	C4-C5-C6-O7 111°; C5-C6-O8-H18 -2°	22.63

**O=C=C(O)COC(F)(F)F**

conformer	shape	relative energy (kJ/mol)
1	C2-C3-O4-H11 -107°; C2-C3-C5-O6 110°; C3-C5-O6-C7 169°; C5-O6-C7-F8 -63°	0.00
2	C2-C3-O4-H11 -105°; C2-C3-C5-O6 96°; C3-C5-O6-C7 72°; C5-O6-C7-F8 51°	1.38
3	C2-C3-O4-H11 -104°; C2-C3-C5-O6 112°; C3-C5-O6-C7 -98°; C5-O6-C7-F8 177°	2.04
4	C2-C3-O4-H11 109°; C2-C3-C5-O6 -105°; C3-C5-O6-C7 -114°; C5-O6-C7-F8 -180°	3.34

**CCCOC(=O)CNC(C)=O**

conformer	shape	relative energy (kJ/mol)
1	C1-C2-C3-O4 -64°; C2-C3-O4-C5 179°; C3-O4-C5-O6 0°; O4-C5-C7-N8 180°; C5-C7-N8-C9 179°	0.00
2	C1-C2-C3-O4 -178°; C2-C3-O4-C5 -84°; C3-O4-C5-O6 -1°; O4-C5-C7-N8 179°; C5-C7-N8-C9 180°	0.50
3	C1-C2-C3-O4 -180°; C2-C3-O4-C5 180°; C3-O4-C5-O6 0°; O4-C5-C7-N8 180°; C5-C7-N8-C9 179°	0.54
4	C1-C2-C3-O4 60°; C2-C3-O4-C5 83°; C3-O4-C5-O6 2°; O4-C5-C7-N8 -178°; C5-C7-N8-C9 -179°	0.88
5	C1-C2-C3-O4 178°; C2-C3-O4-C5 82°; C3-O4-C5-O6 2°; O4-C5-C7-N8 172°; C5-C7-N8-C9 -93°	4.54